# Calculated reaction enthalpies from bond strengths (gas phase, 298.15 K, bond dissociation enthalpies in kJ/mol, ±3 kJ/mol)

CS(=O)(=O)CCC(=O)NCS + N (ammonia) -> NCC(=O)NCS + CS(C)(=O)=O (dimethyl sulfone): ΔH 35.7 kJ/mol
  broken: C-C in CS(=O)(=O)CCC(=O)NCS 376.7, N-H in N (ammonia) 448.6
  formed: C-N in NCC(=O)NCS 351.9, C-H in CS(C)(=O)=O (dimethyl sulfone) 437.7

CSC(CC(C)(C)C)C(=O)NCC(=O)O + C (methane) -> CCC(C)(C)C + CSCC(=O)NCC(=O)O: ΔH 13.3 kJ/mol
  broken: C-C in CSC(CC(C)(C)C)C(=O)NCC(=O)O 323.8, C-H in C (methane) 438.0
  formed: C-C in CCC(C)(C)C 373.2, C-H in CSCC(=O)NCC(=O)O 375.3

CSC(CC(C)C)C(=O)NCS(C)(=O)=O + OO (hydrogen peroxide) -> CS(=O)(=O)CNC(=O)O + CSC(O)CC(C)C: ΔH -283.3 kJ/mol
  broken: C-C in CSC(CC(C)C)C(=O)NCS(C)(=O)=O 347.5, O-O in OO (hydrogen peroxide) 209.5
  formed: C-O in CS(=O)(=O)CNC(=O)O 462.1, C-O in CSC(O)CC(C)C 378.2

CSC(CCO)C(=O)NCC(F)(F)F + Cl (hydrogen chloride) -> OCCCl + CSCC(=O)NCC(F)(F)F: ΔH 38.1 kJ/mol
  broken: C-C in CSC(CCO)C(=O)NCC(F)(F)F 342.5, Cl-H in Cl (hydrogen chloride) 431.1
  formed: C-Cl in OCCCl 360.0, C-H in CSCC(=O)NCC(F)(F)F 375.5